## Proton affinities, calculated (gas phase, 298.15 K, ±2 kJ/mol)

### CC(=O)NCCCCCC1CC1

| ion formed | atom | proton affinity (kJ/mol) |
| --- | --- | --- |
| CC(=[OH+])NCCCCCC1CC1 | O | 905 |

### CC(=O)OC=NN

| ion formed | atom | proton affinity (kJ/mol) |
| --- | --- | --- |
| CC(=O)OC=[NH+]N | N | 886 |
| CC(=O)OC=N[NH3+] | N | 869 |
| CC(=[OH+])OC=NN | O | 839 |

### CC(C)(C)C1CCC(CN)C1

| ion formed | atom | proton affinity (kJ/mol) |
| --- | --- | --- |
| CC(C)(C)C1CCC(C[NH3+])C1 | N | 933 |